## Computed conformers (isolated molecules, atoms numbered as in the SMILES, hydrogens last, machine-learned potential, ±0.1 kcal/mol)

### O=Cc1cc(-c2ccccc2)n[nH]1

conformer	shape	ΔE (kcal/mol)
1	O1-C2-C3-C4 -180°; C4-C5-C6-C7 0°	0.00
2	O1-C2-C3-C4 0°; C4-C5-C6-C7 -180°	2.74

### CP(C)C/C([SiH3])=N\O

conformer	shape	ΔE (kcal/mol)
1	C1-P2-C4-C5 -174°; P2-C4-C5-Si6 -70°; C5-N7-O8-H20 178°	0.00
2	C1-P2-C4-C5 45°; P2-C4-C5-Si6 88°; C5-N7-O8-H20 -177°	0.25
3	C1-P2-C4-C5 61°; P2-C4-C5-Si6 -93°; C5-N7-O8-H20 177°	0.47
4	C1-P2-C4-C5 81°; P2-C4-C5-Si6 -100°; C5-N7-O8-H20 179°	1.08

### C=CC[C@H]1C[C@H]1O

conformer	shape	ΔE (kcal/mol)
1	C1-C2-C3-C4 2°; C2-C3-C4-C5 -146°; C5-C6-O7-H17 135°	0.00
2	C1-C2-C3-C4 119°; C2-C3-C4-C5 -146°; C5-C6-O7-H17 135°	0.44
3	C1-C2-C3-C4 -116°; C2-C3-C4-C5 -152°; C5-C6-O7-H17 -72°	0.89
4	C1-C2-C3-C4 -3°; C2-C3-C4-C5 82°; C5-C6-O7-H17 -72°	1.32
5	C1-C2-C3-C4 -116°; C2-C3-C4-C5 -156°; C5-C6-O7-H17 151°	1.33

### Cc1ccc([C@H]2CCC=C[C@@H]2CO)cc1

conformer	shape	ΔE (kcal/mol)
1	C4-C5-C6-C7 -55°; C10-C11-C12-O13 -63°; C11-C12-O13-H31 53°	0.00
2	C4-C5-C6-C7 -62°; C10-C11-C12-O13 62°; C11-C12-O13-H31 71°	1.01
3	C4-C5-C6-C7 120°; C10-C11-C12-O13 -64°; C11-C12-O13-H31 -79°	1.49
4	C4-C5-C6-C7 -95°; C10-C11-C12-O13 54°; C11-C12-O13-H31 -70°	2.44
5	C4-C5-C6-C7 86°; C10-C11-C12-O13 56°; C11-C12-O13-H31 67°	2.91